Calculated heats of reaction (gas phase, 298.15 K, ±3 kJ/mol)

| reaction | type | ΔH (kJ/mol) | Gibbs energy of reaction (kJ/mol) |
| --- | --- | --- | --- |
| CC(C)c1csc(F)n1 + ClCl = CC(C)(Cl)c1csc(F)n1 + Cl | chlorination of a saturated carbon | -133 | -128 |
| CC(C)c1csc(F)n1 + O[N+](=O)[O-] = CC(C)c1nc(F)sc1[N+](=O)[O-] + O | nitration of the aromatic ring with nitric acid | -99 | -93 |
| CC(C)c1csc(F)n1 + ClCl = CC(C)c1nc(F)sc1Cl + Cl | chlorination of the aromatic ring | -103 | -101 |
| CC(C)c1csc(F)n1 + ClCl = CC(CCl)c1csc(F)n1 + Cl | chlorination of a saturated carbon | -120 | -118 |
| CC(C)c1csc(O)n1 + ClCl = CC(C)(Cl)c1csc(O)n1 + Cl | chlorination of a saturated carbon | -129 | -124 |
| CC(C)c1csc(O)n1 + C = CC + CCc1csc(O)n1 | exchange of groups with methane | 18 | 13 |
| CC(C)c1csc(O)n1 + O[N+](=O)[O-] = CC(C)c1nc(O)sc1[N+](=O)[O-] + O | nitration of the aromatic ring with nitric acid | -106 | -99 |
| CC(C)c1csc(O)n1 + ClCl = CC(C)c1nc(O)sc1Cl + Cl | chlorination of the aromatic ring | -105 | -103 |